Electron affinities of radicals, computed (isolated molecules, 298.15 K, ±0.5 kcal/mol)

radical: anion, electron affinity (kcal/mol)
[O]N=Cc1ccon1: [O-]N=Cc1ccon1, 49.6